Effects of one substituent (computed, gas phase, 298.15 K, ±2 kJ/mol):

Bond dissociation enthalpy:

substituent: molecule | product | bond dissociation enthalpy (kJ/mol)
isopropenyl: C=C(C)C(C)CO | C=C(C)C(C)[CH]O + [H] | 395
acetyl: CC(=O)C(C)CO | CC(=O)C(C)[CH]O + [H] | 395
4-pyridyl: CC(CO)c1ccncc1 | CC([CH]O)c1ccncc1 + [H] | 398
formyl: CC(C=O)CO | CC([CH]O)C=O + [H] | 403
fluoro: CC(F)CO | CC(F)[CH]O + [H] | 403

Deprotonation enthalpy:

substituent: molecule | product | deprotonation enthalpy (kJ/mol)
4-(trifluoromethyl)phenyl: C=C(C)CC(CO)c1ccc(C(F)(F)F)cc1 | C=C(C)CC(C[O-])c1ccc(C(F)(F)F)cc1 | 1508
4-fluorophenyl: C=C(C)CC(CO)c1ccc(F)cc1 | C=C(C)CC(C[O-])c1ccc(F)cc1 | 1520
allyl: C=CCC(CO)CC(=C)C | C=CCC(C[O-])CC(=C)C | 1545
cyclobutyl: C=C(C)CC(CO)C1CCC1 | C=C(C)CC(C[O-])C1CCC1 | 1562
H: C=C(C)CCCO | C=C(C)CCC[O-] | 1568

Esterification with methanol with CO:

substituent: molecule | product | reaction enthalpy (kJ/mol)
formyl: O=CNCC(=O)O | COC(=O)CNC=O + O | -22
methylsulfinyl: CS(=O)NCC(=O)O | COC(=O)CNS(C)=O + O | -22
difluoromethyl: O=C(O)CNC(F)F | COC(=O)CNC(F)F + O | -22
carbamoyl: NC(=O)NCC(=O)O | COC(=O)CNC(N)=O + O | -22
amino: NNCC(=O)O | COC(=O)CNN + O | -21